**Conformers (calculated, gas phase, atoms numbered as in the SMILES, hydrogens last, ±0.004 eV)**

**CC(=O)c1cnc(N(C)c2ccncn2)c2ncc(/C=N\O)cc12**

conformer,shape,energy above the lowest (eV)
1,C1-C2-C4-C5 1°; N6-C7-N8-C9 -22°; C7-N8-C10-C11 -21°; C18-C19-C20-N21 11°; C20-N21-O22-H37 178°,0.000
2,C1-C2-C4-C5 -2°; N6-C7-N8-C9 10°; C7-N8-C10-C11 -152°; C18-C19-C20-N21 -10°; C20-N21-O22-H37 -178°,0.024
3,C1-C2-C4-C5 -1°; N6-C7-N8-C9 -132°; C7-N8-C10-C11 18°; C18-C19-C20-N21 -1°; C20-N21-O22-H37 -179°,0.030

**C[C@]1(NN)CC[C@@H]2CC[C@]3(F)[C@H](F)[C@H](O)CCO[C@]213**

conformer,shape,energy above the lowest (eV)
1,C1-C2-N3-N4 -62°; C2-N3-N4-H24 153°; C12-C14-O15-H37 -55°,0.000
2,C1-C2-N3-N4 -54°; C2-N3-N4-H24 153°; C12-C14-O15-H37 -53°,0.010
3,C1-C2-N3-N4 47°; C2-N3-N4-H24 -68°; C12-C14-O15-H37 -42°,0.130
4,C1-C2-N3-N4 -147°; C2-N3-N4-H24 -160°; C12-C14-O15-H37 -56°; hydrogen bond N4-H···O18 2.13 Å,0.134

**C[C@]1(NN)CC[C@@H]2CC[C@]3(F)[C@H](F)[C@@H](O)CCO[C@@]213**

conformer,shape,energy above the lowest (eV)
1,C1-C2-N3-N4 60°; C2-N3-N4-H24 -140°; C12-C14-O15-H37 -50°,0.000
2,C1-C2-N3-N4 -52°; C2-N3-N4-H24 -150°; C12-C14-O15-H37 -50°,0.042
3,C1-C2-N3-N4 46°; C2-N3-N4-H24 -36°; C12-C14-O15-H37 -50°,0.094
4,C1-C2-N3-N4 -53°; C2-N3-N4-H24 93°; C12-C14-O15-H37 -56°,0.105